Isomers, computed (gas phase, 298.15 K)

C9H12N2O2 (±0.6 kcal/mol)

isomer: relative enthalpy (kcal/mol)
N[C@@H](Cc1ccccc1)C[N+](=O)[O-]: 18.2
Cc1ccc([C@@H](N)C[N+](=O)[O-])cc1: 17.1
COC/C(=N\O)c1ccc(N)cc1: 6.0
OCCC/C(=N\O)c1ccncc1: 0.0

C5H9NO3 (±0.19 kcal/mol)

NC/C=C(/O)CC(=O)O: 2.7
NC/C=C(\O)CC(=O)O: 0.0

C4H7BrO4S (±0.5 kcal/mol)

CS(=O)(=O)[C@@H](CBr)C(=O)O: 1.3
CS(=O)(=O)[C@@H](Br)CC(=O)O: 0.0

C11H9NS (±0.2 kcal/mol)

C(=C/c1ccsc1)/c1cccnc1: 3.1
C(=C\c1ccsc1)/c1cccnc1: 0.0

C11H10Cl2S (±0.2 kcal/mol)

C=C[C@@H](S/C=C/Cl)c1ccc(Cl)cc1: 0.9
C=C[C@@H](S/C=C\Cl)c1ccc(Cl)cc1: 0.0

C11H15NO (±0.2 kcal/mol)

COCC/C=C\c1ccc(N)cc1: 1.7
COCC/C=C/c1ccc(N)cc1: 0.0

C8H14O4S (±0.6 kcal/mol)

C=C(CO/C=C/COC)S(C)(=O)=O: 67.5
C=C[C@@H](COC)O/C=C/S(C)(=O)=O: 65.2
C=C[C@@H](OC)OC/C=C/S(C)(=O)=O: 62.7
C=C(C)[C@@H](O)CC(=O)CS(C)(=O)=O: 27.7
CO[C@@H]1CCC(=O)[C@@H](S(C)(=O)=O)C1: 22.4
C=C[C@@H](CC)OC(=O)CS(C)(=O)=O: 21.3
CC(=O)C[C@@H](C[S@@](C)=O)OC(C)=O: 13.6
CS(=O)(=O)[C@@H]1CCC(=O)[C@@H](CO)C1: 11.1
COC(=O)[C@@H]1CC[C@@H](S(C)(=O)=O)C1: 5.1
CC(C)[C@@H]1C[C@@H](S(C)(=O)=O)OC1=O: 3.5
CC(=O)O[C@@H]1CC[C@H](S(C)(=O)=O)C1: 0.3
CC(=O)O[C@@H]1CCC[C@H]1S(C)(=O)=O: 0.0

C17H27NO4 (±0.9 kcal/mol)

COC(=O)[C@@H]1CC[C@H](C(=O)O[C@@H]2CCCCC[C@@H]3NC[C@H]32)C1: 16.4
CC(C)(C)[C@@]12C[C@]1(NC(=O)[C@@H]1CCC[C@@H](C(=O)O)C1)CCO2: 0.0